**Calculated isomers of C12H9N5OS (gas phase, 298.15 K, from a machine-learned potential, ±3 kJ/mol)**

isomer: relative enthalpy (kJ/mol)
c1cc2sc(/N=N/Cn3cnc4c3CO4)cc2cn1: 497.1
O=C(Nc1ccccc1)Nc1ccnc2nsnc12: 0.0